Computed reaction energies (gas phase, 298.15 K, ±3 kJ/mol)

reaction                                                     ΔH (kJ/mol)  Gibbs energy of reaction (kJ/mol)
CC(OS(C)(=O)=O)C(C)(C)C + O = CC(O)C(C)(C)C + CS(=O)(=O)O    24.1         16.1
CC(OS(C)(=O)=O)C(C)(C)C + C = CC(C)C + CC(C)OS(C)(=O)=O      17.6         7.6
CC(OS(C)(=O)=O)C(N)=O + N = CC(N)C(N)=O + CS(=O)(=O)O        1.1          -7.3
CC(OS(C)(=O)=O)C(N)=O + ClCl = CS(=O)(=O)OC(CCl)C(N)=O + Cl  -114.0       -112.0